## Isomers of C3H4N4O2S (computed, gas phase, 298.15 K, from a machine-learned potential, ±0.8 kJ/mol)

isomer: ΔH relative to the lowest isomer listed (kJ/mol)
- O/N=C/CSc1nnno1: 0.0
- O/N=C\CSc1nnno1: 0.4